Weakest bonds (computed, gas phase, 298.15 K, machine-learned potential, ±0.6 kcal/mol)

molecule: weakest bond; bond dissociation enthalpy (kcal/mol)
N#Cc1ccc(CC(=O)OO[N+](=O)[O-])cc1: N-O; 29.0